Tautomers (calculated, isolated molecules, 298.15 K, ±0.5 kcal/mol)

tautomer A: tautomer B, ΔH (A to B) (kcal/mol), ΔG (A to B) (kcal/mol), B at equilibrium (%)
NC(OC(F)(F)F)C(=O)O: NC(OC(F)(F)F)=C(O)O, 25.3, 24.6, <1
NC(OC(F)(F)F)C(=O)O: N=C(OC(F)(F)F)C(O)O, 17.6, 17.4, <1
NC(C(=O)NCCl)C1CC1: NC(C(O)=NCCl)C1CC1, 13.9, 14.1, <1
NC(C(=O)NCCl)C1CC1: NC(=C(O)NCCl)C1CC1, 21.2, 21.6, <1
NC(C(=O)NCCl)C1CC1: N=C(C1CC1)C(O)NCCl, 19.8, 19.9, <1
NC(C(=O)NCCl)C1CC1: NC(=C1CC1)C(O)NCCl, 32.0, 31.8, <1
COc1ccc(O)[nH]1: COC1=NC(=O)CC1, -21.3, -20.8, >99
COc1ccc(O)[nH]1: COC1=CCC(O)=N1, -3.0, -2.0, 96
COc1ccc(O)[nH]1: COC1=CCC(=O)N1, -13.6, -13.1, >99
COc1ccc(O)[nH]1: COC1=NC(O)=CC1, -4.3, -3.5, >99
COCCSC(=O)CSC: COCCSC(O)=CSC, 15.5, 16.0, <1
CSC=CCC(=O)O: CSC=CC=C(O)O, 18.5, 19.9, <1
O=C(O)CC1OC1B(O)O: OB(O)C1OC1C=C(O)O, 18.7, 19.3, <1
O=C(O)CC=CC=Nc1ccc([N+](=O)[O-])cc1: O=C(O)C=CC=CNc1ccc([N+](=O)[O-])cc1, -2.5, -2.3, 98
O=C(O)CC=CC=Nc1ccc([N+](=O)[O-])cc1: O=[N+]([O-])c1ccc(N=CC=CC=C(O)O)cc1, 18.6, 18.3, <1
O=C(O)CC=CC=Nc1ccc([N+](=O)[O-])cc1: O=C(O)C=CCC=Nc1ccc([N+](=O)[O-])cc1, 3.2, 3.3, <1
CC(C)COC(=O)C(O)Cl: CC(C)COC(O)C(=O)Cl, 11.4, 10.9, <1
CC(C)COC(=O)C(O)Cl: CC(C)COC(O)=C(O)Cl, 30.5, 30.1, <1